Distorted molecules, calculated positions (Å) and forces (eV/Å, ±0.009). Atoms in the order of the SMILES, hydrogens last

**C=C(Cl)CO/C=C\CC(=O)O**

Energy above the relaxed shape: 4.215 eV

{"atoms": ["C", "C", "Cl", "C", "O", "C", "C", "C", "C", "O", "O", "H", "H", "H", "H", "H", "H", "H", "H", "H"],
 "positions": [[-0.288, 1.247, -2.088], [-0.545, 0.165, -2.526], [-1.337, -0.026, -4.246], [-0.694, -1.17, -1.859], [-0.149, -1.115, -0.475], [-1.076, -0.828, 0.315], [-0.766, -0.242, 1.602], [0.619, -0.427, 2.195], [1.416, 0.881, 1.85], [1.012, 1.727, 1.189], [2.48, 0.898, 2.637], [0.077, 1.187, -0.952], [-0.416, 2.177, -2.622], [-1.514, -1.89, -1.828], [0.124, -1.833, -2.46], [-2.16, -0.862, -0.029], [-1.662, -0.046, 2.271], [0.56, -0.523, 3.113], [1.231, -1.282, 1.465], [2.903, 1.659, 2.359]],
 "forces": [[3.204, 8.586, 6.415], [-5.461, -9.701, -5.135], [0.94, 0.175, 1.527], [5.276, -2.741, -0.747], [2.378, -1.47, -5.025], [-3.952, 3.942, 7.237], [-2.224, -2.938, -2.201], [1.282, 1.006, -12.567], [-1.33, -5.587, 4.14], [-0.708, 4.038, -3.391], [0.091, -1.517, 0.486], [-0.78, 0.785, -2.501], [0.356, -0.014, 0.178], [-0.76, 1.277, -0.413], [-1.653, 1.27, 1.426], [1.481, 0.044, 0.411], [1.366, -0.222, -0.888], [0.154, -1.617, 8.681], [-1.702, 1.989, 2.715], [2.038, 2.693, -0.35]]}

**N#CCC/C(O)=C/N**

Energy above the relaxed shape: 0.545 eV

{"atoms": ["N", "C", "C", "C", "C", "O", "C", "N", "H", "H", "H", "H", "H", "H", "H", "H"],
 "positions": [[2.586, 1.396, 0.974], [2.282, 0.391, 0.492], [1.867, -0.883, -0.096], [0.423, -1.238, 0.288], [-0.549, -0.256, -0.262], [-0.559, -0.213, -1.619], [-1.327, 0.551, 0.466], [-2.174, 1.464, -0.243], [1.955, -0.81, -1.179], [2.551, -1.658, 0.246], [0.322, -1.28, 1.37], [0.203, -2.227, -0.116], [-1.208, 0.475, -1.836], [-1.291, 0.515, 1.762], [-3.145, 1.344, 0.01], [-1.93, 2.424, -0.04]],
 "forces": [[0.001, -0.009, -0.003], [0.005, 0.018, 0.005], [-0.009, -0.012, -0.013], [0.023, -0.028, -0.009], [0.056, -0.057, 0.281], [-0.022, 0.025, -0.002], [-0.079, 0.073, 3.635], [0.058, -0.099, 0.245], [0.002, 0.005, 0.006], [-0.004, 0.002, 0.0], [-0.009, 0.011, 0.0], [0.001, 0.007, -0.003], [0.001, -0.004, -0.024], [-0.062, 0.069, -4.102], [0.014, -0.012, -0.016], [0.023, 0.011, -0.001]]}

**C=C(CO/C=C\C(N)=O)NC(C)=O**

Energy above the relaxed shape: 2.411 eV

{"atoms": ["C", "C", "C", "O", "C", "C", "C", "N", "O", "N", "C", "C", "O", "H", "H", "H", "H", "H", "H", "H", "H", "H", "H", "H", "H"],
 "positions": [[-1.994, -2.156, -0.08], [-0.79, -1.575, -0.09], [0.278, -1.999, 0.879], [1.009, -0.874, 1.384], [0.257, -0.014, 2.122], [0.409, 1.313, 2.071], [1.27, 2.089, 1.151], [2.134, 1.388, 0.339], [1.137, 3.662, 1.054], [-0.346, -0.58, -0.968], [-1.067, -0.005, -1.99], [-0.404, 1.206, -2.597], [-2.146, -0.418, -2.357], [-2.191, -2.902, 0.676], [-2.751, -1.92, -0.805], [-0.168, -2.56, 1.7], [1.031, -2.613, 0.39], [-0.474, -0.479, 2.774], [-0.198, 1.919, 2.726], [2.427, 0.474, 0.64], [2.818, 1.966, -0.12], [0.503, -0.105, -0.702], [-0.747, 2.093, -2.063], [0.68, 1.168, -2.523], [-0.708, 1.289, -3.635]],
 "forces": [[0.03, 0.0, 0.016], [-0.019, 0.029, -0.012], [-0.039, -0.1, -0.02], [-0.022, 0.163, 0.045], [0.173, -0.271, -0.149], [0.249, 1.408, -0.387], [-0.383, 5.936, -0.598], [-0.66, 1.577, 0.701], [0.795, -8.731, 0.453], [0.032, -0.049, 0.047], [-0.001, 0.064, -0.056], [-0.009, 0.03, 0.025], [-0.014, -0.022, 0.016], [-0.006, -0.005, 0.009], [0.001, 0.004, -0.013], [0.01, 0.009, -0.003], [0.007, 0.007, 0.002], [-0.012, 0.038, 0.008], [-0.007, -0.009, 0.001], [-0.096, -0.081, 0.087], [-0.001, 0.046, -0.125], [-0.045, -0.019, -0.031], [0.012, -0.011, -0.003], [0.003, -0.002, -0.012], [-0.001, -0.008, -0.001]]}

**OB(O)[C@H]1C=C[C@@H](CCl)C=C1**

Energy above the relaxed shape: 0.158 eV

{"atoms": ["O", "B", "O", "C", "C", "C", "C", "C", "Cl", "C", "C", "H", "H", "H", "H", "H", "H", "H", "H", "H", "H"],
 "positions": [[-2.493, 0.114, -2.638], [-1.371, 0.166, -1.868], [-0.211, 0.593, -2.428], [-1.474, -0.277, -0.339], [-0.562, -1.44, -0.085], [0.513, -1.388, 0.703], [0.921, -0.169, 1.474], [2.344, 0.275, 1.143], [2.542, 0.774, -0.566], [-0.07, 0.947, 1.334], [-1.144, 0.887, 0.545], [-2.314, 0.404, -3.535], [0.531, 0.601, -1.811], [-2.511, -0.582, -0.17], [-0.793, -2.366, -0.596], [1.134, -2.27, 0.817], [0.987, -0.44, 2.538], [2.632, 1.136, 1.741], [3.051, -0.533, 1.302], [0.095, 1.764, 1.879], [-1.818, 1.736, 0.514]],
 "forces": [[0.01, -0.008, 0.047], [-0.032, -0.017, 0.003], [0.043, 0.004, 0.031], [-0.011, 0.003, -0.012], [0.001, 0.027, 0.013], [0.013, -0.028, 0.002], [-0.028, -0.055, -0.044], [-0.009, 0.004, 0.0], [-0.002, 0.005, -0.005], [-0.609, -3.071, -2.048], [-0.004, -0.071, -0.036], [0.007, 0.013, -0.04], [-0.037, 0.0, -0.035], [0.005, 0.001, -0.006], [0.001, -0.011, -0.009], [-0.003, 0.003, 0.0], [-0.004, 0.002, 0.0], [0.008, 0.0, 0.002], [0.008, -0.004, 0.003], [0.638, 3.204, 2.137], [0.002, 0.002, -0.002]]}

**CC(C)(C)/C=C(/O)Cc1cccs1**

Energy above the relaxed shape: 2.465 eV

{"atoms": ["C", "C", "C", "C", "C", "C", "O", "C", "C", "C", "C", "C", "S", "H", "H", "H", "H", "H", "H", "H", "H", "H", "H", "H", "H", "H", "H", "H", "H"],
 "positions": [[-3.405, 0.932, 0.409], [-2.123, 0.046, 0.077], [-2.388, -1.375, 0.279], [-1.835, 0.315, -1.393], [-1.045, 0.696, 0.962], [0.313, 0.279, 1.196], [0.955, 0.879, 2.087], [0.912, -0.814, 0.356], [2.303, -0.377, -0.229], [3.53, -0.651, 0.237], [4.566, 0.004, -0.446], [3.963, 0.849, -1.576], [2.254, 0.8, -1.582], [-3.269, 1.941, 0.187], [-4.257, 0.581, -0.207], [-3.681, 0.712, 1.466], [-2.691, -1.565, 1.319], [-1.522, -2.059, 0.107], [-3.234, -1.735, -0.243], [-2.57, 0.001, -2.071], [-0.906, -0.278, -1.76], [-1.614, 1.407, -1.556], [-1.4, 1.44, 1.627], [1.888, 0.779, 1.742], [1.123, -1.631, 1.123], [0.289, -1.207, -0.424], [3.798, -1.297, 0.914], [5.595, -0.041, -0.408], [4.463, 1.449, -2.274]],
 "forces": [[-0.52, -3.617, 0.349], [-0.178, 3.367, -0.47], [0.557, -2.056, 2.098], [3.333, 0.495, -0.391], [3.245, -2.475, 0.161], [-8.88, -1.034, -5.515], [5.356, 1.604, 2.528], [2.756, -0.495, 1.606], [-3.653, 0.636, -0.374], [0.614, 3.072, -3.399], [-3.767, 3.516, -5.001], [1.007, -2.726, 3.966], [1.107, -1.458, 1.594], [0.483, 1.625, 0.004], [0.36, 0.08, 0.213], [0.166, 0.629, -0.614], [0.31, 0.114, 0.061], [-0.634, 0.635, -0.115], [-0.76, -0.265, -1.174], [-1.532, -0.358, -0.67], [-1.21, 1.057, 0.679], [-0.202, -1.079, 0.073], [-0.15, 0.715, 0.522], [-0.624, 0.613, 1.275], [-0.073, 0.532, -1.145], [-0.381, 0.134, -0.034], [0.643, -3.495, 3.904], [1.883, -0.38, 0.577], [0.744, 0.612, -0.706]]}

**C=NC(=O)CF**

Energy above the relaxed shape: 1.244 eV

{"atoms": ["C", "N", "C", "O", "C", "F", "H", "H", "H", "H"],
 "positions": [[1.615, 0.946, 0.286], [0.924, 0.259, -0.526], [0.078, -0.819, 0.044], [0.386, -1.72, 0.515], [-1.425, -0.433, -0.315], [-1.673, 0.905, -0.51], [2.338, 1.651, -0.107], [1.515, 0.857, 1.367], [-1.704, -0.979, -1.216], [-2.014, -0.789, 0.526]],
 "forces": [[-0.118, -0.084, -0.002], [0.216, -1.246, 0.407], [-6.003, 16.795, -8.669], [5.174, -14.584, 7.591], [0.465, -0.838, 0.458], [0.42, -0.262, 0.119], [-0.106, 0.185, 0.024], [0.152, -0.043, 0.077], [0.026, 0.028, 0.006], [-0.223, 0.05, -0.012]]}